Calculated electron affinities of radicals (isolated molecules, 298.15 K, machine-learned potential, ±0.5 kcal/mol)

radical	anion	electron affinity (kcal/mol)
[CH2]C(=O)SCC(N)=O	[CH2-]C(=O)SCC(N)=O	62.0
CC(=O)S[CH]C(N)=O	CC(=O)S[CH-]C(N)=O	47.9
CC(=O)SCC([NH])=O	CC(=O)SCC([NH-])=O	74.3
[CH2]C(=O)OCc1ccc(N)cc1	[CH2-]C(=O)OCc1ccc(N)cc1	42.0
CC(=O)OCc1ccc([NH])cc1	CC(=O)OCc1ccc([NH-])cc1	44.1
CC(C)C[N]CCc1ccccc1	CC(C)C[N-]CCc1ccccc1	24.8
[C]#Cc1cc(O)cc(O)c1	[C-]#Cc1cc(O)cc(O)c1	76.5
C#Cc1cc([O])cc(O)c1	C#Cc1cc([O-])cc(O)c1	60.0